Enthalpies of isomers of C12H12F3NO, computed (isolated molecules, 298.15 K, ±0.3 kcal/mol):

isomer: ΔH relative to the lowest isomer listed (kcal/mol)
CCCC(=O)/N=C\c1ccc(C(F)(F)F)cc1: 3.2
CCCC(=O)/N=C/c1ccc(C(F)(F)F)cc1: 0.0